Geometry and vibrations of COC[C@@](O)(COC(C)=O)OC, C7H14O5 (calculated, gas phase, Å, at the energy minimum)

26
COC[C@@](O)(COC(C)=O)OC
H 0.0286 -0.6406 -2.9924
H -1.7588 -3.7827 0.8490
H -0.6202 -2.8863 1.8739
H 2.4229 2.6180 2.4896
H 1.3808 0.2859 -2.2865
C 2.3714 2.2917 1.4574
O 0.3072 -0.8876 -0.9498
H 1.5037 -1.4734 -2.4618
C -0.4787 1.4080 -0.6882
O -1.8710 -0.2570 -1.4726
C -0.7936 -0.0851 -0.5950
O -1.9160 -1.7750 0.7053
H -2.3253 -1.0526 -1.1646
H -0.4899 1.6987 -1.7345
C -1.2149 -0.5483 0.7996
C -1.0994 -2.9205 0.8929
O 0.8304 1.7283 -0.2138
H -0.3470 -0.6389 1.4522
H -0.3345 -2.9961 0.1215
H 2.7709 3.0548 0.7944
H 2.9676 1.3906 1.3241
O 0.0223 1.9717 1.8710
H -1.9007 0.1825 1.2217
H -1.2293 1.9751 -0.1441
C 0.8256 -0.6525 -2.2501
C 0.9478 1.9912 1.1008

Frequencies (harmonic, cm-1): 33, 52, 62, 87, 100, 118, 130, 162, 198, 207, 240, 293, 330, 350, 378, 394, 455, 497, 547, 601, 620, 646, 709, 780, 855, 920, 926, 993, 1015, 1073, 1079, 1102, 1120, 1130, 1172, 1186, 1190, 1219, 1236, 1246, 1288, 1319, 1338, 1383, 1401, 1418, 1455, 1470, 1474, 1481, 1487, 1488, 1492, 1499, 1510, 1525, 1526, 1801, 3023, 3034, 3067, 3068, 3098, 3102, 3108, 3137, 3143, 3144, 3147, 3160, 3184, 3729
Zero-point energy: 574 kJ/mol
Entropy at 298.15 K (vibrations below 60 cm^-1 counted as 60): 496.3 J/(mol K)
Rotational constants (GHz): 1.294, 0.640, 0.549